Calculated conformers (gas phase, atoms numbered as in the SMILES, hydrogens last, from a machine-learned potential, ±0.1 kcal/mol):

FC(F)(F)O/C=C/C=C/C=C/Oc1ccccc1:

conformer: shape, energy above the lowest (kcal/mol)
1: F1-C2-O5-C6 -61°; C2-O5-C6-C7 170°; C6-C7-C8-C9 -180°; C8-C9-C10-C11 -180°; C10-C11-O12-C13 154°, 0.00
2: F1-C2-O5-C6 -180°; C2-O5-C6-C7 -172°; C6-C7-C8-C9 -179°; C8-C9-C10-C11 -179°; C10-C11-O12-C13 155°, 0.00
3: F1-C2-O5-C6 61°; C2-O5-C6-C7 180°; C6-C7-C8-C9 180°; C8-C9-C10-C11 -180°; C10-C11-O12-C13 0°, 0.50
4: F1-C2-O5-C6 178°; C2-O5-C6-C7 -173°; C6-C7-C8-C9 -180°; C8-C9-C10-C11 -179°; C10-C11-O12-C13 -4°, 0.56
5: F1-C2-O5-C6 179°; C2-O5-C6-C7 2°; C6-C7-C8-C9 -179°; C8-C9-C10-C11 -179°; C10-C11-O12-C13 -2°, 1.81

FC(F)(F)O/C=C/C=C\C=C/Oc1ccccc1:

1: F1-C2-O5-C6 179°; C2-O5-C6-C7 -176°; C6-C7-C8-C9 -179°; C8-C9-C10-C11 175°; C10-C11-O12-C13 156°, 0.00
2: F1-C2-O5-C6 179°; C2-O5-C6-C7 162°; C6-C7-C8-C9 180°; C8-C9-C10-C11 178°; C10-C11-O12-C13 156°, 0.03
3: F1-C2-O5-C6 179°; C2-O5-C6-C7 1°; C6-C7-C8-C9 -179°; C8-C9-C10-C11 -177°; C10-C11-O12-C13 -156°, 1.20
4: F1-C2-O5-C6 -60°; C2-O5-C6-C7 168°; C6-C7-C8-C9 174°; C8-C9-C10-C11 -46°; C10-C11-O12-C13 149°, 2.74
5: F1-C2-O5-C6 180°; C2-O5-C6-C7 -172°; C6-C7-C8-C9 -42°; C8-C9-C10-C11 175°; C10-C11-O12-C13 -156°, 2.84

FC(F)(F)c1ccc(/C=C/C=C\C=C/Br)cc1:

1: F1-C2-C5-C6 -16°; C7-C8-C9-C10 5°; C9-C10-C11-C12 -179°; C11-C12-C13-C14 179°, 0.00
2: F1-C2-C5-C6 46°; C7-C8-C9-C10 -165°; C9-C10-C11-C12 39°; C11-C12-C13-C14 -173°, 3.11
3: F1-C2-C5-C6 -50°; C7-C8-C9-C10 -167°; C9-C10-C11-C12 39°; C11-C12-C13-C14 -173°, 3.14
4: F1-C2-C5-C6 -73°; C7-C8-C9-C10 -164°; C9-C10-C11-C12 177°; C11-C12-C13-C14 -56°, 3.25

FC(F)(F)c1ccc(/C=C/C=C\C=C\Br)cc1:

1: F1-C2-C5-C6 46°; C7-C8-C9-C10 -174°; C9-C10-C11-C12 -180°; C11-C12-C13-C14 180°, 0.00
2: F1-C2-C5-C6 -142°; C7-C8-C9-C10 177°; C9-C10-C11-C12 174°; C11-C12-C13-C14 -42°, 2.74
3: F1-C2-C5-C6 -84°; C7-C8-C9-C10 -169°; C9-C10-C11-C12 -38°; C11-C12-C13-C14 170°, 3.43
4: F1-C2-C5-C6 -82°; C7-C8-C9-C10 -163°; C9-C10-C11-C12 -36°; C11-C12-C13-C14 -48°, 7.89

FC(F)/C=C/C=C\C=C\C(F)F:

1: F1-C2-C4-C5 6°; C4-C5-C6-C7 180°; C6-C7-C8-C9 179°; C8-C9-C10-F11 -122°, 0.00
2: F1-C2-C4-C5 -120°; C4-C5-C6-C7 175°; C6-C7-C8-C9 -43°; C8-C9-C10-F11 -119°, 2.31
3: F1-C2-C4-C5 -121°; C4-C5-C6-C7 -42°; C6-C7-C8-C9 175°; C8-C9-C10-F11 127°, 3.08
4: F1-C2-C4-C5 -124°; C4-C5-C6-C7 175°; C6-C7-C8-C9 -42°; C8-C9-C10-F11 -121°, 3.10
5: F1-C2-C4-C5 125°; C4-C5-C6-C7 -48°; C6-C7-C8-C9 -46°; C8-C9-C10-F11 -118°, 7.23

FC(F)\C=C/C=C/C=C/C(F)F:

1: F1-C2-C4-C5 -22°; C4-C5-C6-C7 180°; C6-C7-C8-C9 -180°; C8-C9-C10-F11 -120°, 0.00
2: F1-C2-C4-C5 -146°; C4-C5-C6-C7 -39°; C6-C7-C8-C9 178°; C8-C9-C10-F11 -122°, 1.00
3: F1-C2-C4-C5 -122°; C4-C5-C6-C7 179°; C6-C7-C8-C9 -30°; C8-C9-C10-F11 -120°, 2.06
4: F1-C2-C4-C5 131°; C4-C5-C6-C7 -178°; C6-C7-C8-C9 33°; C8-C9-C10-F11 -123°, 2.72
5: F1-C2-C4-C5 -83°; C4-C5-C6-C7 36°; C6-C7-C8-C9 -179°; C8-C9-C10-F11 -120°, 4.36